## Conformers (calculated, isolated molecules, atoms numbered as in the SMILES, hydrogens last, machine-learned potential, ±0.1 kcal/mol)

### C#C[C@H]1CC[C@@H](C)NC1

| conformer | shape | ΔE (kcal/mol) |
| --- | --- | --- |
| 1 | C2 on C3 axial; C7 on C6 equatorial | 0.00 |
| 2 | C2 on C3 axial; C7 on C6 equatorial | 1.02 |
| 3 | differs in other angles | 6.30 |
| 4 | differs in other angles | 6.54 |

### NCn1cccc1

| conformer | shape | ΔE (kcal/mol) |
| --- | --- | --- |
| 1 | H8-N1-C2-N3 -59°; N1-C2-N3-C4 85° | 0.00 |
| 2 | H8-N1-C2-N3 -170°; N1-C2-N3-C4 -133° | 2.05 |

15
NCn1cccc1 conformer 1, 0.00 kcal/mol
N 0.553 2.308 0.352
C 0.545 1.058 1.072
N 0.087 -0.105 0.331
C 0.866 -0.881 -0.485
C 0.055 -1.784 -1.129
C -1.274 -1.538 -0.692
C -1.220 -0.495 0.201
H 1.151 2.247 -0.461
H -0.375 2.535 0.023
H 1.555 0.848 1.417
H -0.097 1.161 1.944
H 1.932 -0.733 -0.530
H 0.380 -2.542 -1.820
H -2.162 -2.072 -0.984
H -1.997 -0.006 0.763

15
NCn1cccc1 conformer 2, 2.05 kcal/mol
N 1.884 -1.296 0.330
C 1.362 0.019 0.645
N 0.031 0.165 0.104
C -0.414 1.246 -0.612
C -1.750 1.067 -0.876
C -2.129 -0.170 -0.289
C -1.012 -0.699 0.310
H 2.736 -1.470 0.844
H 2.092 -1.369 -0.657
H 1.338 0.115 1.731
H 1.944 0.853 0.245
H 0.257 2.047 -0.869
H -2.378 1.741 -1.432
H -3.103 -0.627 -0.313
H -0.857 -1.622 0.839

### C=C[C@H](OC(=O)CC=O)[Si](C)(C)C

| conformer | shape | ΔE (kcal/mol) |
| --- | --- | --- |
| 1 | C1-C2-C3-O4 11°; C2-C3-O4-C5 142°; C3-O4-C5-O6 -2°; O4-C5-C7-C8 -80°; C5-C7-C8-O9 2° | 0.00 |
| 2 | C1-C2-C3-O4 8°; C2-C3-O4-C5 135°; C3-O4-C5-O6 -1°; O4-C5-C7-C8 136°; C5-C7-C8-O9 -142° | 0.63 |
| 3 | C1-C2-C3-O4 9°; C2-C3-O4-C5 135°; C3-O4-C5-O6 -1°; O4-C5-C7-C8 177°; C5-C7-C8-O9 137° | 0.80 |
| 4 | C1-C2-C3-O4 10°; C2-C3-O4-C5 135°; C3-O4-C5-O6 -2°; O4-C5-C7-C8 -11°; C5-C7-C8-O9 -113° | 1.08 |
| 5 | C1-C2-C3-O4 8°; C2-C3-O4-C5 132°; C3-O4-C5-O6 0°; O4-C5-C7-C8 41°; C5-C7-C8-O9 124° | 1.23 |